# Enthalpies of isomers of C11H11N3O, calculated (isolated molecules, 298.15 K, machine-learned potential, ±0.2 kcal/mol)

isomer: relative enthalpy (kcal/mol)
- N#Cc1ccc([C@H]2NC(=O)[C@@H]2CN)cc1: 0.0
- N#Cc1ccc([C@H]2NC(=O)[C@H]2CN)cc1: 1.8